Computed isomers (gas phase, 298.15 K, ±1 kJ/mol)

C7H12N2O2:

| isomer | enthalpy above the lowest of these (kJ/mol) |
| --- | --- |
| C=C[C@H](CO)N/C=C\C(N)=O | 0 |
| C=C[C@H](CO)N/C=C/C(N)=O | 15 |

C12H13NO3:

| isomer | enthalpy above the lowest of these (kJ/mol) |
| --- | --- |
| Cc1ccc(/C(O)=C/C(=O)CC(N)=O)cc1 | 0 |
| Cc1ccc(/C(O)=C\C(=O)CC(N)=O)cc1 | 56 |

C14H14BrN5O4:

| isomer | enthalpy above the lowest of these (kJ/mol) |
| --- | --- |
| CNN[C@H]1C[C@@H]1Cc1c(NO)c(C(=O)O)c2c(C#N)noc2c1Br | 0 |
| CNN[C@H]1C[C@H]1Cc1c(NO)c(C(=O)O)c2c(C#N)noc2c1Br | 1 |

C9H17NO2:

| isomer | enthalpy above the lowest of these (kJ/mol) |
| --- | --- |
| CO[C@]12CCC[C@H]1CC[C@H]2NO | 0 |
| CO[C@]12CCC[C@H]1CC[C@@H]2NO | 1 |
| CO[C@]12CCC[C@@H]1CC[C@H]2NO | 29 |
| CO[C@]12CCC[C@@H]1CC[C@@H]2NO | 30 |